Computed proton affinities (gas phase, 298.15 K, ±0.5 kcal/mol)

**CP(C)c1nc[nH]c1N**

ion formed,atom,proton affinity (kcal/mol)
C[PH+](C)c1nc[nH]c1N,P,234.0
CP(C)c1[nH+]c[nH]c1N,N,232.6
CP(C)c1nc[nH]c1[NH3+],N,207.5

**CN(C)c1cc(C(=O)O)n[nH]1**

ion formed,atom,proton affinity (kcal/mol)
CN(C)c1cc(C(=O)O)[nH+][nH]1,N,223.0
CN(C)c1cc(C(O)=[OH+])n[nH]1,O,210.1
C[NH+](C)c1cc(C(=O)O)n[nH]1,N,206.4
CN(C)c1cc(C(=O)[OH2+])n[nH]1,O,190.5

**CC(=O)Nc1cccc(CCBr)c1**

ion formed,atom,proton affinity (kcal/mol)
CC(=[OH+])Nc1cccc(CCBr)c1,O,213.6

**C=C(C)CC(Cl)c1ccc(N)cc1**

ion formed,atom,proton affinity (kcal/mol)
C=C(C)CC(Cl)c1ccc([NH3+])cc1,N,210.0